Vibrations, computed (gas phase, harmonic)

C#CCCN(C)C(=O)Cc1ccc(F)cc1, C13H14FNO:

Frequencies (harmonic, cm-1): 30, 40, 50, 70, 88, 104, 126, 142, 171, 186, 250, 324, 337, 349, 393, 414, 423, 433, 450, 469, 479, 525, 611, 647, 648, 655, 705, 722, 769, 786, 808, 835, 851, 873, 952, 962, 970, 986, 1005, 1035, 1042, 1063, 1110, 1131, 1149, 1179, 1184, 1223, 1249, 1266, 1301, 1304, 1318, 1323, 1328, 1345, 1401, 1440, 1449, 1468, 1484, 1488, 1500, 1509, 1533, 1552, 1642, 1659, 1713, 2175, 3034, 3048, 3057, 3070, 3096, 3107, 3123, 3155, 3162, 3176, 3184, 3215, 3218, 3463
Zero-point energy: 635.9 kJ/mol
Entropy at 298.15 K (vibrations below 60 cm^-1 counted as 60): 528.8 J/(mol K)
Rotational constants (GHz): 0.671, 0.415, 0.301

CS[C@@H]1C=C[C@@H](CF)C=C1, C8H11FS:

Frequencies (harmonic, cm-1): 36, 85, 108, 138, 153, 178, 261, 269, 375, 405, 446, 502, 580, 611, 685, 739, 757, 818, 843, 916, 951, 980, 985, 997, 1004, 1009, 1050, 1066, 1125, 1130, 1183, 1213, 1225, 1260, 1300, 1348, 1352, 1373, 1407, 1423, 1444, 1470, 1494, 1517, 1679, 1724, 2996, 3045, 3048, 3053, 3113, 3134, 3148, 3152, 3168, 3181, 3188
Zero-point energy: 453.6 kJ/mol
Entropy at 298.15 K (vibrations below 60 cm^-1 counted as 60): 421.9 J/(mol K)
Rotational constants (GHz): 2.670, 0.602, 0.582

N/C(Cc1ccncc1)=N/O, C7H9N3O:

Frequencies (harmonic, cm-1): 18, 26, 95, 221, 241, 279, 340, 354, 379, 384, 433, 493, 505, 602, 656, 677, 729, 753, 804, 858, 883, 891, 952, 975, 983, 1006, 1008, 1093, 1105, 1159, 1192, 1232, 1244, 1267, 1316, 1359, 1377, 1434, 1448, 1486, 1531, 1611, 1645, 1648, 1730, 3074, 3141, 3170, 3174, 3189, 3194, 3540, 3645, 3856
Zero-point energy: 421.1 kJ/mol
Entropy at 298.15 K (vibrations below 60 cm^-1 counted as 60): 413.5 J/(mol K)
Rotational constants (GHz): 2.295, 0.683, 0.603